Bond lengths and angles of O=C(/C=C(\O)C(=O)O)CF, calculated (gas phase, atoms numbered as in the SMILES, hydrogens last)

bond,length (Å)
O1=C2,1.235
C2-C3,1.445
C3=C4,1.353
C4-O5,1.330
C4-C6,1.506
C6=O7,1.197
C6-O8,1.336
C2-C9,1.509
C9-F10,1.375
C3-H11,1.076
O5-H12,0.994
O8-H13,0.967
C9-H14,1.089
C9-H15,1.089

angle,value (degrees)
O1-C2-C3,122.7
O1-C2-C9,117.2
C3-C2-C9,120.1
C2-C3-C4,118.7
C3-C4-O5,124.5
C3-C4-C6,121.6
O5-C4-C6,113.9
C4-C6-O7,122.6
C4-C6-O8,114.3
O7-C6-O8,123.1
C2-C9-F10,111.8